Enthalpies of isomers, computed (isolated molecules, 298.15 K):

**C6H6N2O (±0.8 kJ/mol)**

isomer: ΔH relative to the lowest isomer listed (kJ/mol)
N#C/C=C(/O)CCC#N: 8
N#C/C=C(\O)CCC#N: 0

**C5H7ClO3 (±0.8 kJ/mol)**

O=C(/C=C(/O)CO)CCl: 25
O=C(/C=C(\O)CO)CCl: 0

**C5H7ClO3 (±0.8 kJ/mol)**

CO[C@H]1C[C@@H](Cl)OC1=O: 7
CO[C@H]1C[C@H](Cl)OC1=O: 0

**C4H8BrNOS (±1.5 kJ/mol)**

SN1CCO[C@H](Br)C1: 131
NCCC(=S)OCBr: 95
NCCOC(=S)CBr: 92
CSCC(=N)OCBr: 75
OCN1CSC[C@H]1Br: 60
CSCN(C=O)CBr: 34
CN(CBr)C(=O)CS: 22
CC(=O)NCSCBr: 0

**C9H11N3O (±2 kJ/mol)**

O=C(c1cnnnc1)C1CCCC1: 214
O=C(c1ccccn1)N1CCCN1: 98
N#C[C@](N)(CN)Oc1ccccc1: 68
CN(C)c1ccc2nc(O)[nH]c2c1: 0

**C9H14O (±0.8 kJ/mol)**

C=C[C@H]1C[C@@H](C2CC2)CO1: 1
C=C[C@H]1C[C@H](C2CC2)CO1: 0